Bond dissociation enthalpy by substituent, calculated (gas phase, 298.15 K, machine-learned potential, ±0.6 kcal/mol)

substituent     molecule                      product                              bond dissociation enthalpy (kcal/mol)
2-furyl         O=C(O)CC(O)C(=O)Cc1ccco1      O=[C]C(O)CC(=O)O + [CH2]c1ccco1      70.4
H               CC(=O)C(O)CC(=O)O             [CH3] + O=[C]C(O)CC(=O)O             86.7
carboxy         O=C(O)CC(=O)C(O)CC(=O)O       [CH2]C(=O)O + O=[C]C(O)CC(=O)O       81.4
carboxymethyl   O=C(O)CCC(=O)C(O)CC(=O)O      [CH2]CC(=O)O + O=[C]C(O)CC(=O)O      86.6
isopropyl       CC(C)CC(=O)C(O)CC(=O)O        [CH2]C(C)C + O=[C]C(O)CC(=O)O        85.9
4-methylphenyl  Cc1ccc(CC(=O)C(O)CC(=O)O)cc1  [CH2]c1ccc(C)cc1 + O=[C]C(O)CC(=O)O  73.9